Calculated geometry (gas phase, Å, at the energy minimum):

NC(=O)[C@H](O)C(=O)OCF, C4H6FNO4

Rotational constants (GHz): 2.208, 0.848, 0.759

16
NC(=O)[C@H](O)C(=O)OCF C4H6FNO4
O -1.6174 1.1122 0.9618
H 0.2882 1.8624 0.8424
N 1.5947 -0.3253 1.7754
H -1.8328 0.5774 1.7426
C -0.2627 0.9201 0.7602
H 0.1172 -0.0731 -3.0477
H 1.9613 -0.9940 2.4280
H 2.1073 -0.1110 0.9368
C 0.2875 -0.0259 1.8478
O -0.9665 -0.0734 -1.2981
F -0.2506 -1.9158 -2.3841
C -0.6718 -0.6319 -2.5541
H -1.6062 -0.6391 -3.1033
C 0.0940 0.3750 -0.6119
O 1.2298 0.3491 -1.0141
O -0.4720 -0.4069 2.7182

N#Cc1ccc(/C=C/[C@H]2C[C@H]2O)cc1, C12H11NO

Rotational constants (GHz): 2.469, 0.238, 0.225

25
N#Cc1ccc(/C=C/[C@H]2C[C@H]2O)cc1 C12H11NO
H -1.3793 2.7220 -0.2565
C 1.4332 3.2307 -3.8409
H -1.8113 -1.0957 2.5652
C -0.6142 2.2883 -0.8863
H 2.1092 0.7489 -3.1386
C -1.1770 -3.1617 2.0276
H -1.5360 0.7858 1.0442
H 0.3704 -1.5201 0.4057
C 0.8209 0.4466 -1.4526
H 1.6577 -1.9814 2.8641
C -0.4108 -0.9695 0.9158
H 1.1844 -0.5560 -1.2802
H -0.4456 4.0333 -2.1283
H -0.7763 -3.6589 1.1567
H -0.3908 -2.5389 3.9959
C 1.3468 1.1758 -2.5034
C -0.1694 0.9887 -0.6216
N 1.8690 3.8432 -4.7223
C -1.0306 -1.6473 2.0591
H -2.0701 -3.5954 2.4489
O 1.1577 -2.7552 2.5949
C 0.8911 2.4746 -2.7509
C -0.0944 3.0302 -1.9360
C -0.1803 -2.5475 2.9338
C -0.7544 0.2593 0.5058